# Isomers (calculated, isolated molecules, 298.15 K)

## C9H11F3O (±0.01 eV)

isomer: relative enthalpy (eV)
O=C(/C=C\CC1CC1)CC(F)(F)F: 0.096
O=C(/C=C/CC1CC1)CC(F)(F)F: 0.000

## C12H17BrN4O3S (±0.013 eV)

COc1cnnc(C(=O)[C@@H]2C[C@@](Br)(NN)[C@@H](O)[C@H]2SC)c1: 0.000
COc1cnnc(C(=O)[C@@H]2C[C@@](Br)(NN)[C@H](O)[C@@H]2SC)c1: 0.022
COc1cnnc(C(=O)[C@@H]2C[C@@](Br)(NN)[C@H](O)[C@H]2SC)c1: 0.085
COc1cnnc(C(=O)[C@@H]2C[C@](Br)(NN)[C@@H](O)[C@@H]2SC)c1: 0.009

## C12H13F3N2O (±0.012 eV)

FC(F)(F)O[C@@H]1C[C@@H]2[C@H](C1)[C@@H]2/N=C\c1cc[nH]c1: 0.000
FC(F)(F)O[C@@H]1C[C@@H]2[C@H](C1)[C@H]2/N=C\c1cc[nH]c1: 0.025

## C14H18N6 (±0.013 eV)

C=CNc1ccc(C)c(/N=C(/CN)c2[nH]nnc2C)c1: 0.000
C=CNc1ccc(C)c(/N=C(\CN)c2[nH]nnc2C)c1: 0.047

## C13H14O2 (±0.011 eV)

C=C(/C=C/c1ccc(OC)cc1)[C@@H]1CO1: 0.000
C=C(/C=C\c1ccc(OC)cc1)[C@@H]1CO1: 0.156

## C10H8F3NO3 (±0.03 eV)

CC(=O)c1cc(/C=N/O)ccc1OC(F)(F)F: 0.637
O=N[C@@H](Cc1ccc(C(F)(F)F)cc1)C(=O)O: 0.694
O=[N+]([O-])c1ccc([C@@H]2C[C@H]2OC(F)(F)F)cc1: 2.511
N#C[C@@](O)(COc1ccccc1)OC(F)(F)F: 0.000

## C12H14S (±0.01 eV)

C=C(C)c1cccc(/C=C\SC)c1: 0.000
C=C(C)c1cccc(/C=C/SC)c1: 0.003

## C5H10ClP (±0.007 eV)

C/C(=C\Cl)P(C)C: 0.000
C/C(=C/Cl)P(C)C: 0.099